Bonds broken and formed, computed (isolated molecules, 298.15 K, bond dissociation enthalpies in kJ/mol, from a machine-learned potential, ±2 kJ/mol):

C(=Nc1nnsn1)C1CCCC1 + Cl → ClC1CCCC1 + C=Nc1nnsn1: ΔH 47.3 kJ/mol
  broken: C-C in C(=Nc1nnsn1)C1CCCC1 384.9, Cl-H in Cl 431.1
  formed: C-Cl in ClC1CCCC1 348.8, C-H in C=Nc1nnsn1 419.9